**Conformers (computed, gas phase, atoms numbered as in the SMILES, hydrogens last, machine-learned potential, ±0.4 kJ/mol)**

CC[C@H](O)CNC(C)=O

conformer: shape | relative energy (kJ/mol)
- 1: C1-C2-C3-O4 -56°; C2-C3-O4-H16 -153°; C2-C3-C5-N6 -161°; C3-C5-N6-C7 -75°; C5-N6-C7-C8 -173°; hydrogen bond O4-H···O9 1.84 Å | 0.0
- 2: C1-C2-C3-O4 -60°; C2-C3-O4-H16 -88°; C2-C3-C5-N6 44°; C3-C5-N6-C7 69°; C5-N6-C7-C8 175°; hydrogen bond O4-H···O9 1.85 Å | 1.1
- 3: C1-C2-C3-O4 -173°; C2-C3-O4-H16 -84°; C2-C3-C5-N6 41°; C3-C5-N6-C7 66°; C5-N6-C7-C8 176°; hydrogen bond O4-H···O9 1.85 Å | 1.8
- 4: C1-C2-C3-O4 67°; C2-C3-O4-H16 -158°; C2-C3-C5-N6 79°; C3-C5-N6-C7 82°; C5-N6-C7-C8 179°; hydrogen bond O4-H···O9 1.99 Å | 7.5
- 5: C1-C2-C3-O4 -61°; C2-C3-O4-H16 -51°; C2-C3-C5-N6 178°; C3-C5-N6-C7 154°; C5-N6-C7-C8 175° | 7.7

C=C(C)CC(=O)[C@H](O)c1ccc(Cl)cc1

- 1: C1-C2-C4-C5 -123°; C2-C4-C5-O6 -115°; C4-C5-C7-O8 -175°; C5-C7-O8-H24 -1°; C5-C7-C9-C10 -102°; hydrogen bond O8-H···O6 1.96 Å | 0.0
- 2: C1-C2-C4-C5 108°; C2-C4-C5-O6 71°; C4-C5-C7-O8 179°; C5-C7-O8-H24 4°; C5-C7-C9-C10 73°; hydrogen bond O8-H···O6 1.96 Å | 0.4
- 3: C1-C2-C4-C5 106°; C2-C4-C5-O6 68°; C4-C5-C7-O8 179°; C5-C7-O8-H24 4°; C5-C7-C9-C10 -102°; hydrogen bond O8-H···O6 1.96 Å | 0.4
- 4: C1-C2-C4-C5 -112°; C2-C4-C5-O6 3°; C4-C5-C7-O8 -177°; C5-C7-O8-H24 2°; C5-C7-C9-C10 -102°; hydrogen bond O8-H···O6 1.95 Å | 3.5
- 5: C1-C2-C4-C5 -110°; C2-C4-C5-O6 -11°; C4-C5-C7-O8 178°; C5-C7-O8-H24 6°; C5-C7-C9-C10 79°; hydrogen bond O8-H···O6 1.96 Å | 3.8

NCc1ccc(S(N)(=O)=O)c2ncccc12

- 1: H17-N1-C2-C3 178°; N1-C2-C3-C4 -114°; C5-C6-S7-N8 132°; C6-S7-N8-H23 -72°; hydrogen bond N8-H···N12 2.19 Å | 0.0
- 2: H17-N1-C2-C3 177°; N1-C2-C3-C4 -115°; C5-C6-S7-N8 -127°; C6-S7-N8-H23 -82° | 5.9
- 3: H17-N1-C2-C3 57°; N1-C2-C3-C4 103°; C5-C6-S7-N8 -127°; C6-S7-N8-H23 -83° | 9.4
- 4: H17-N1-C2-C3 171°; N1-C2-C3-C4 -6°; C5-C6-S7-N8 -126°; C6-S7-N8-H23 -82° | 9.5
- 5: H17-N1-C2-C3 59°; N1-C2-C3-C4 1°; C5-C6-S7-N8 -126°; C6-S7-N8-H23 150° | 9.8

C=C[C@H](S)OC/C=C/OC(F)(F)F

- 1: C1-C2-C3-S4 121°; C2-C3-S4-H18 -52°; C2-C3-O5-C6 -172°; C3-O5-C6-C7 65°; O5-C6-C7-C8 -119° | 0.0
- 2: C1-C2-C3-S4 -110°; C2-C3-S4-H18 -56°; C2-C3-O5-C6 -172°; C3-O5-C6-C7 65°; O5-C6-C7-C8 -117° | 4.1
- 3: C1-C2-C3-S4 -16°; C2-C3-S4-H18 -54°; C2-C3-O5-C6 -163°; C3-O5-C6-C7 -173°; O5-C6-C7-C8 -118° | 9.0
- 4: C1-C2-C3-S4 -14°; C2-C3-S4-H18 166°; C2-C3-O5-C6 62°; C3-O5-C6-C7 -174°; O5-C6-C7-C8 2° | 10.8
- 5: C1-C2-C3-S4 -118°; C2-C3-S4-H18 78°; C2-C3-O5-C6 -157°; C3-O5-C6-C7 81°; O5-C6-C7-C8 9° | 11.2

C=C[C@H](S)OC/C=C\OC(F)(F)F

- 1: C1-C2-C3-S4 -16°; C2-C3-S4-H18 -54°; C2-C3-O5-C6 -164°; C3-O5-C6-C7 71°; O5-C6-C7-C8 -115° | 0.0
- 2: C1-C2-C3-S4 -109°; C2-C3-S4-H18 -51°; C2-C3-O5-C6 -168°; C3-O5-C6-C7 -180°; O5-C6-C7-C8 -130° | 1.7
- 3: C1-C2-C3-S4 -111°; C2-C3-S4-H18 -54°; C2-C3-O5-C6 -168°; C3-O5-C6-C7 176°; O5-C6-C7-C8 138° | 2.1
- 4: C1-C2-C3-S4 -18°; C2-C3-S4-H18 -53°; C2-C3-O5-C6 -164°; C3-O5-C6-C7 179°; O5-C6-C7-C8 -130° | 2.2
- 5: C1-C2-C3-S4 -11°; C2-C3-S4-H18 167°; C2-C3-O5-C6 58°; C3-O5-C6-C7 170°; O5-C6-C7-C8 130° | 5.3

NCC(=O)OC(=O)CCC(=O)O

- 1: H13-N1-C2-C3 53°; N1-C2-C3-O4 -145°; C2-C3-O5-C6 54°; C3-O5-C6-O7 10°; O5-C6-C8-C9 165°; hydrogen bond N1-H···O11 2.26 Å | 0.0
- 2: H13-N1-C2-C3 61°; N1-C2-C3-O4 3°; C2-C3-O5-C6 -152°; C3-O5-C6-O7 29°; O5-C6-C8-C9 -179° | 6.6
- 3: H13-N1-C2-C3 -57°; N1-C2-C3-O4 1°; C2-C3-O5-C6 -174°; C3-O5-C6-O7 -127°; O5-C6-C8-C9 -130° | 8.4
- 4: H13-N1-C2-C3 45°; N1-C2-C3-O4 -17°; C2-C3-O5-C6 -73°; C3-O5-C6-O7 -7°; O5-C6-C8-C9 -154° | 9.0
- 5: H13-N1-C2-C3 39°; N1-C2-C3-O4 -16°; C2-C3-O5-C6 -173°; C3-O5-C6-O7 -146°; O5-C6-C8-C9 152° | 9.1